A distorted molecule, computed positions (Å), displacements from the relaxed shape (Å), forces (eV/Å, ±0.009) and work on the way back, half of force times distance (eV). Atoms in the order of the SMILES, hydrogens last

## CC(C)CNC(=O)[C@H](N)CCO

C1: at (0.814, -2.232, 0.409); moved by (0.097, 0.109, 0.036); force (-4.056, -4.278, -1.315); work (0.454)
C2: at (0.180, -2.125, -1.137); moved by (-0.020, -0.162, -0.129); force (-0.654, 10.179, 7.056); work (1.273)
C3: at (0.283, -3.182, -1.982); moved by (0.044, -0.030, -0.026); force (-0.585, -3.772, -2.345); work (-0.074)
C4: at (1.050, -0.749, -1.671); moved by (0.045, 0.062, -0.065); force (-4.545, -2.324, 1.191); work (0.213)
N5: at (0.905, 0.295, -0.698); moved by (-0.064, -0.094, 0.102); force (7.053, -4.497, -0.322); work (0.031)
C6: at (-0.010, 1.071, -0.693); moved by (0.088, -0.135, 0.105); force (-11.346, 9.083, -2.568); work (1.247)
O7: at (-1.136, 1.058, -1.363); moved by (-0.045, 0.023, 0.132); force (3.224, -1.279, 1.405); work (-0.005)
C8: at (0.149, 2.506, 0.101); moved by (0.152, 0.110, -0.059); force (-6.415, -11.112, 3.855); work (1.212)
N9: at (1.111, 2.288, 0.950); moved by (-0.093, -0.043, -0.039); force (8.856, 2.000, 5.202); work (0.556)
C10: at (-1.063, 2.552, 0.984); moved by (0.257, 0.035, 0.047); force (-8.419, -1.820, -3.245); work (1.190)
C11: at (-1.761, 1.288, 1.600); moved by (-0.036, 0.023, -0.083); force (3.117, 4.708, 6.524); work (0.273)
O12: at (-0.709, 0.899, 2.805); moved by (0.018, -0.062, 0.140); force (4.059, 13.330, -8.839); work (0.995)
H13: at (-0.074, -3.172, 0.897); moved by (-0.201, -0.021, 0.096); force (3.134, 2.408, -1.083); work (0.392)
H14: at (1.805, -2.661, 0.209); moved by (0.051, 0.021, -0.103); force (-0.166, 0.069, 0.940); work (0.052)
H15: at (0.716, -1.421, 1.140); moved by (0.037, 0.073, 0.082); force (0.224, -0.032, -0.845); work (0.032)
H16: at (-0.941, -1.593, -0.917); moved by (-0.108, 0.022, 0.002); force (2.771, -1.790, -1.084); work (0.170)
H17: at (-0.325, -4.000, -1.635); moved by (0.028, -0.019, -0.065); force (-0.336, -0.584, 0.127); work (0.003)
H18: at (1.286, -3.563, -2.007); moved by (0.021, -0.056, 0.075); force (0.619, -0.121, -0.660); work (0.015)
H19: at (-0.157, -2.869, -2.919); moved by (-0.008, 0.018, 0.020); force (0.476, -0.351, -0.700); work (0.012)
H20: at (0.567, -0.514, -2.604); moved by (-0.044, 0.056, -0.010); force (0.202, 0.595, -0.384); work (-0.014)
H21: at (2.029, -1.002, -1.722); moved by (-0.021, 0.107, -0.006); force (2.988, -0.793, -0.492); work (0.072)
H22: at (1.725, 0.698, -0.235); moved by (0.006, 0.044, -0.053); force (-0.033, -0.443, 0.133); work (0.013)
H23: at (0.106, 3.197, -0.518); moved by (0.023, -0.073, -0.031); force (0.743, 6.437, -5.554); work (0.140)
H24: at (1.411, 3.247, 1.170); moved by (-0.120, -0.016, -0.027); force (0.971, -0.814, 0.590); work (0.060)
H25: at (0.997, 1.821, 1.896); moved by (0.016, -0.062, 0.028); force (-0.903, 0.607, -2.047); work (0.055)
H26: at (-2.091, 2.684, 0.263); moved by (0.027, -0.061, 0.033); force (2.459, 0.263, 1.003); work (-0.042)
H27: at (-1.295, 3.329, 1.638); moved by (-0.057, -0.021, 0.000); force (0.932, 1.620, 1.215); work (0.044)
H28: at (-2.769, 1.368, 2.133); moved by (-0.080, -0.060, -0.037); force (1.484, 1.015, -0.616); work (0.078)
H29: at (-1.894, 0.531, 1.027); moved by (-0.063, 0.096, 0.045); force (0.061, -4.960, -4.031); work (0.331)
H30: at (-1.006, 0.244, 3.137); moved by (-0.043, 0.109, 0.049); force (-5.918, -13.344, 6.894); work (0.431)

Sum of the work: 9.209 eV. Energy above the relaxed shape: 9.137 eV